**Tautomeric equilibria, computed (isolated molecules, 298.15 K, from a machine-learned potential, ±0.5 kcal/mol)**

tautomer A: tautomer B; ΔH (A to B) (kcal/mol); ΔG (A to B) (kcal/mol)
NC(=O)SC1(C(F)F)CCCO1: N=C(O)SC1(C(F)F)CCCO1; 13.7; 13.8
C#CC1CC(=O)N(C#N)C1: C#CC1C=C(O)N(C#N)C1; 23.6; 23.5